Distorted molecules: computed positions (Å) and forces (eV/Å, ±0.009); atoms in the order of the SMILES, hydrogens last

**C#CC[C@@H](CN)C[SiH3]**

Energy above the relaxed shape: 4.268 eV

| atom | x (Å) | y (Å) | z (Å) | Fx (eV/Å) | Fy (eV/Å) | Fz (eV/Å) |
| --- | --- | --- | --- | --- | --- | --- |
| C1 | 1.366 | -2.553 | -0.800 | -2.293 | 9.426 | -2.436 |
| C2 | 1.076 | -1.347 | -1.192 | 2.491 | -9.836 | 3.553 |
| C3 | 0.650 | -0.085 | -1.033 | -5.188 | 4.421 | -6.806 |
| C4 | -0.335 | 0.501 | -0.098 | -1.032 | -3.452 | -0.332 |
| C5 | -1.616 | -0.380 | -0.145 | -2.559 | 8.753 | 3.035 |
| N6 | -2.426 | 0.019 | -1.276 | -0.695 | -1.357 | -0.980 |
| C7 | 0.381 | 0.432 | 1.115 | -0.837 | -1.956 | 7.782 |
| Si8 | 2.008 | 1.272 | 1.489 | -2.030 | 1.939 | -1.345 |
| H9 | 1.618 | -3.501 | -0.719 | 1.031 | -3.871 | 0.168 |
| H10 | -0.119 | 0.061 | -2.109 | 1.830 | -0.561 | 1.966 |
| H11 | 1.279 | 0.649 | -1.360 | 2.490 | 1.743 | -0.475 |
| H12 | -0.666 | 1.501 | -0.169 | 0.090 | 1.204 | -1.459 |
| H13 | -1.470 | -1.337 | 0.011 | 0.701 | -4.749 | 0.226 |
| H14 | -2.246 | 0.098 | 0.834 | 1.619 | -1.777 | -1.663 |
| H15 | -2.839 | 0.971 | -1.179 | 0.265 | -1.626 | 0.043 |
| H16 | -3.124 | -0.749 | -1.432 | 0.572 | 1.726 | -0.037 |
| H17 | 0.481 | -0.652 | 1.545 | 0.230 | 1.227 | -1.288 |
| H18 | -0.383 | 0.711 | 1.962 | 1.343 | 0.300 | -0.897 |
| H19 | 2.932 | 0.817 | 0.488 | 0.957 | -0.323 | -0.042 |
| H20 | 2.264 | 1.161 | 2.900 | 0.480 | -0.208 | 0.526 |
| H21 | 1.701 | 2.765 | 1.121 | 0.534 | -1.025 | 0.458 |

**C/C(Cl)=C/S(C)(=O)=O**

Energy above the relaxed shape: 3.407 eV

| atom | x (Å) | y (Å) | z (Å) | Fx (eV/Å) | Fy (eV/Å) | Fz (eV/Å) |
| --- | --- | --- | --- | --- | --- | --- |
| C1 | -0.223 | 2.577 | -0.141 | 1.546 | -1.759 | -4.004 |
| C2 | 0.377 | 1.269 | -0.072 | -3.557 | -5.323 | 2.968 |
| Cl3 | 1.559 | 0.911 | -1.219 | 0.900 | -0.088 | -0.345 |
| C4 | -0.257 | 0.224 | 0.718 | -0.720 | 1.496 | -1.111 |
| S5 | 0.296 | -1.556 | 0.876 | -9.702 | 6.362 | -2.097 |
| C6 | 0.005 | -2.139 | -0.651 | -2.938 | -4.650 | -3.439 |
| O7 | 1.584 | -1.312 | 0.975 | 11.807 | -0.495 | 2.153 |
| O8 | -0.650 | -1.989 | 1.801 | -0.755 | -2.545 | 1.990 |
| H9 | -0.597 | 2.739 | -1.137 | 0.318 | 0.574 | -0.469 |
| H10 | 0.502 | 3.176 | 0.184 | 2.820 | 3.374 | 0.518 |
| H11 | -0.963 | 2.686 | 0.465 | -4.639 | 0.257 | 3.861 |
| H12 | -1.290 | 0.358 | 1.339 | 2.764 | 0.329 | -1.586 |
| H13 | 0.526 | -1.677 | -1.507 | 0.191 | -0.043 | 0.987 |
| H14 | -1.174 | -2.095 | -0.943 | 2.816 | -0.275 | 1.057 |
| H15 | 0.325 | -3.325 | -0.567 | -0.850 | 2.785 | -0.484 |

**O=C(O)[C@@H](C[SiH3])OC(F)(F)F**

Energy above the relaxed shape: 1.134 eV

| atom | x (Å) | y (Å) | z (Å) | Fx (eV/Å) | Fy (eV/Å) | Fz (eV/Å) |
| --- | --- | --- | --- | --- | --- | --- |
| O1 | -1.408 | -1.705 | -0.399 | 1.148 | 1.174 | 2.252 |
| C2 | -0.690 | -1.110 | 0.413 | 0.718 | 0.026 | -2.618 |
| O3 | -0.699 | -1.145 | 1.736 | -3.479 | -2.779 | 0.855 |
| C4 | 0.438 | -0.110 | -0.088 | -4.818 | 1.261 | 0.070 |
| C5 | -0.275 | 1.329 | -0.239 | 0.716 | -1.236 | 3.755 |
| Si6 | -1.784 | 1.474 | -1.269 | -0.777 | -0.838 | -1.156 |
| O7 | 1.484 | -0.028 | 0.797 | -0.755 | 2.030 | 0.318 |
| C8 | 2.422 | -0.876 | 0.572 | -0.651 | -3.784 | -1.103 |
| F9 | 1.919 | -2.186 | 0.639 | 0.161 | 0.870 | -0.676 |
| F10 | 3.277 | -0.833 | 1.485 | 2.736 | 0.700 | 2.351 |
| F11 | 3.005 | -0.762 | -0.611 | 0.081 | 0.117 | -0.436 |
| H12 | -1.502 | -1.822 | 1.991 | 2.780 | 2.330 | -0.809 |
| H13 | 0.637 | -0.376 | -1.091 | 0.999 | -0.712 | -0.833 |
| H14 | -0.540 | 1.666 | 0.862 | 0.439 | -0.570 | -1.990 |
| H15 | 0.512 | 1.988 | -0.534 | 0.426 | 0.598 | -0.445 |
| H16 | -2.062 | 2.911 | -1.437 | -0.020 | 0.022 | -0.034 |
| H17 | -1.487 | 0.814 | -2.618 | -0.282 | 0.471 | 0.707 |
| H18 | -2.987 | 0.799 | -0.650 | 0.578 | 0.321 | -0.206 |